**Reaction enthalpies from bond strengths (computed, gas phase, 298.15 K, bond dissociation enthalpies in kJ/mol, from a machine-learned potential, ±1.9 kJ/mol)**

CN(C)C=CC=O + N -> CN(C)C=CC(N)=O + [H][H]: ΔH -12 kJ/mol
  broken: C-H in CN(C)C=CC=O 373, N-H in N 449
  formed: C-N in CN(C)C=CC(N)=O 399, H-H in [H][H] 435

CN(C)C=CCO + Cl -> CN(C)C=CC(O)Cl + [H][H]: ΔH 43 kJ/mol
  broken: C-H in CN(C)C=CCO 330, Cl-H in Cl 431
  formed: C-Cl in CN(C)C=CC(O)Cl 283, H-H in [H][H] 435

CN(C)C=CF + N -> CN(C)N + C=CF: ΔH 104 kJ/mol
  broken: N-C in CN(C)C=CF 398, N-H in N 449
  formed: N-N in CN(C)N 261, C-H in C=CF 482